A relaxed molecule, computed positions (Å). Atoms in the order of the SMILES, hydrogens last

ClC/C=C/[C@H]1C[C@@H]1Cc1ccccc1

atom x y z
Cl1 -1.593 -4.496 0.525
C2 -0.595 -3.851 1.880
C3 -0.664 -2.370 1.932
C4 0.398 -1.586 1.734
C5 0.369 -0.119 1.779
C6 1.565 0.640 2.310
C7 1.257 0.672 0.847
C8 0.724 1.930 0.205
C9 0.050 1.658 -1.115
C10 -1.109 0.881 -1.180
C11 -1.714 0.604 -2.399
C12 -1.167 1.100 -3.579
C13 -0.015 1.875 -3.529
C14 0.587 2.149 -2.303
H15 0.420 -4.198 1.711
H16 -0.995 -4.317 2.776
H17 -1.635 -1.932 2.138
H18 1.359 -2.045 1.514
H19 -0.598 0.318 1.992
H20 1.366 1.531 2.887
H21 2.413 0.059 2.641
H22 1.901 0.076 0.211
H23 1.539 2.639 0.053
H24 0.019 2.403 0.896
H25 -1.537 0.483 -0.269
H26 -2.608 -0.002 -2.429
H27 -1.637 0.884 -4.528
H28 0.417 2.264 -4.439
H29 1.487 2.751 -2.270

Bonds of each atom but hydrogen, with their lengths:
Cl1: C2 1.802
C2: Cl1 1.802, C3 1.484, H15 1.086, H16 1.086
C3: C2 1.484, C4 1.335, H17 1.085
C4: C3 1.335, C5 1.468, H18 1.087
C5: C4 1.468, C6 1.513, C7 1.511, H19 1.082
C6: C5 1.513, C7 1.495, H20 1.080, H21 1.080
C7: C5 1.511, C6 1.495, C8 1.510, H22 1.084
C8: C7 1.510, C9 1.507, H23 1.091, H24 1.095
C9: C8 1.507, C10 1.397, C14 1.393
C10: C9 1.397, C11 1.389, H25 1.082
C11: C10 1.389, C12 1.392, H26 1.080
C12: C11 1.392, C13 1.389, H27 1.081
C13: C12 1.389, C14 1.393, H28 1.080
C14: C9 1.393, C13 1.393, H29 1.083